# Isomers (calculated, isolated molecules, 298.15 K)

## C12H15FN2Si (±0.7 kcal/mol)

{"isomer": "C[Si](C)(C)c1cc(-c2ccc(F)cc2)n[nH]1", "relative_enthalpy_kcal_per_mol": 8.4}
{"isomer": "Cc1ccc2nc(F)cnc2c1[Si](C)(C)C", "relative_enthalpy_kcal_per_mol": 0.0}

## C3H7NOSSi (±0.17 kcal/mol)

{"isomer": "O=C1N[C@@H]([SiH3])[C@H]1S", "relative_enthalpy_kcal_per_mol": 0.1}
{"isomer": "O=C1N[C@@H]([SiH3])[C@@H]1S", "relative_enthalpy_kcal_per_mol": 0.0}

## C18H25N3O2 (±0.3 kcal/mol)

{"isomer": "COC(=O)c1cccc(C#C[C@]2(NN)CC[C@H](C(C)C)CC2)n1", "relative_enthalpy_kcal_per_mol": 2.1}
{"isomer": "COC(=O)c1cccc(C#C[C@]2(NN)CC[C@@H](C(C)C)CC2)n1", "relative_enthalpy_kcal_per_mol": 0.0}